Binding of pairs of molecules, computed (gas phase, best geometry found, against the relaxed molecules far apart, machine-learned potential, ±0.1 kcal/mol):

pair: energy gained on contact (kcal/mol)
NS(=O)(=O)CCl with methyl formate (COC=O): 8.9
ClC1C=CC=C1 with c1cnc[nH]1: 4.9
chloromethane (CCl) with bromine (BrBr): 3.4
C=CCCN with ethane (CC): 2.1
C[Si](C)(C)C=S with c1cnc[nH]1: 6.3
F[C@@H]1O[C@@H]1Cl with dimethylamine (CNC): 5.4
tetrahydrofuran (C1CCOC1) with c1cnc[nH]1: 7.9
O=[N+]([O-])/C=N/O with methylamine (CN): 14.0